Bonds broken and formed (computed, isolated molecules, 298.15 K, bond dissociation enthalpies in kJ/mol, ±2 kJ/mol)

CC(C)c1ncc(F)cn1 + methane (C) -> fluoromethane (CF) + CC(C)c1ncccn1: ΔH 20.2 kJ/mol
  broken: F-C in CC(C)c1ncc(F)cn1 522.7, C-H in methane (C) 438.0
  formed: F-C in fluoromethane (CF) 461.5, C-H in CC(C)c1ncccn1 479.0